Calculated conformers (isolated molecules, atoms numbered as in the SMILES, hydrogens last, from a machine-learned potential, ±0.004 eV)

BrC/C=C/C1CCC1:

conformer: shape, ΔE (eV)
1: Br1-C2-C3-C4 114°; C3-C4-C5-C6 -128°, 0.000
2: Br1-C2-C3-C4 115°; C3-C4-C5-C6 116°, 0.010
3: Br1-C2-C3-C4 114°; C3-C4-C5-C6 -134°, 0.042

BrC/C=C/Oc1ccccc1:

1: Br1-C2-C3-C4 113°; C3-C4-O5-C6 154°; C4-O5-C6-C7 -32°, 0.000
2: Br1-C2-C3-C4 109°; C3-C4-O5-C6 7°; C4-O5-C6-C7 71°, 0.012
3: Br1-C2-C3-C4 7°; C3-C4-O5-C6 151°; C4-O5-C6-C7 -26°, 0.068
4: Br1-C2-C3-C4 -2°; C3-C4-O5-C6 1°; C4-O5-C6-C7 86°, 0.103

BrC/C=C\Oc1ccccc1:

1: Br1-C2-C3-C4 112°; C3-C4-O5-C6 -152°; C4-O5-C6-C7 -152°, 0.000
2: Br1-C2-C3-C4 111°; C3-C4-O5-C6 -149°; C4-O5-C6-C7 -151°, 0.000
3: Br1-C2-C3-C4 -117°; C3-C4-O5-C6 152°; C4-O5-C6-C7 150°, 0.001
4: Br1-C2-C3-C4 102°; C3-C4-O5-C6 156°; C4-O5-C6-C7 152°, 0.004

BrC/C=C/c1ccco1:

1: Br1-C2-C3-C4 114°; C3-C4-C5-C6 -179°, 0.000
2: Br1-C2-C3-C4 0°; C3-C4-C5-C6 -180°, 0.051
3: Br1-C2-C3-C4 0°; C3-C4-C5-C6 -1°, 0.124